## Enthalpies of homolysis, calculated (isolated molecules, 298.15 K, from a machine-learned potential, ±0.02 eV)

### CC(C)(CC#N)C1CC1

bond	radicals formed	enthalpy of homolysis (eV)
C-C	methyl radical ([CH3]) + C[C](CC#N)C1CC1	3.760
C-C	C[C](C)C1CC1 + [CH2]C#N	3.463
C-C	[CH2]C(C)(C)C1CC1 + [C]#N	5.342
C-C	C[C](C)CC#N + [CH]1CC1	4.186
C-H	[CH2]C(C)(CC#N)C1CC1 + hydrogen atom ([H])	4.438
C-H	CC(C)([CH]C#N)C1CC1 + hydrogen atom ([H])	4.082
C-H	CC(C)(CC#N)[C]1CC1 + hydrogen atom ([H])	4.579
C-H	CC(C)(CC#N)C1[CH]C1 + hydrogen atom ([H])	4.698

### CC(C)(CC#N)[N+](=O)[O-]

bond	radicals formed	enthalpy of homolysis (eV)
C-C	methyl radical ([CH3]) + C[C](CC#N)[N+](=O)[O-]	3.770
C-C	C[C](C)[N+](=O)[O-] + [CH2]C#N	3.279
C-C	[CH2]C(C)(C)[N+](=O)[O-] + [C]#N	5.220
C-H	[CH2]C(C)(CC#N)[N+](=O)[O-] + hydrogen atom ([H])	4.518
C-H	CC(C)([CH]C#N)[N+](=O)[O-] + hydrogen atom ([H])	4.122
C-N	C[C](C)CC#N + O=[N+][O-]	2.620

### CC(C)(CC(=O)O)C(=O)O

bond	radicals formed	enthalpy of homolysis (eV)
C-C	methyl radical ([CH3]) + C[C](CC(=O)O)C(=O)O	3.512
C-C	C[C](C)C(=O)O + [CH2]C(=O)O	3.287
C-C	[CH2]C(C)(C)C(=O)O + O=[C]O	4.057
C-O	CC(C)(C[C]=O)C(=O)O + hydroxyl radical ([OH])	4.764
C-C	C[C](C)CC(=O)O + O=[C]O	3.872
C-O	CC(C)([C]=O)CC(=O)O + hydroxyl radical ([OH])	4.726
C-H	[CH2]C(C)(CC(=O)O)C(=O)O + hydrogen atom ([H])	4.446
C-H	CC(C)([CH]C(=O)O)C(=O)O + hydrogen atom ([H])	4.157
O-H	CC(C)(CC([O])=O)C(=O)O + hydrogen atom ([H])	4.796
O-H	CC(C)(CC(=O)O)C([O])=O + hydrogen atom ([H])	4.745